Distorted molecules, calculated positions (Å), relaxed positions (Å), forces (eV/Å, ±0.009) and work on the way back, half of force times distance (eV). Atoms in the order of the SMILES, hydrogens last

CC(=O)O[C@H](CN)COC(F)(F)F

{"atoms": ["C", "C", "O", "O", "C", "C", "N", "C", "O", "C", "F", "F", "F", "H", "H", "H", "H", "H", "H", "H", "H", "H", "H"],
 "positions": [[2.65, 1.484, 1.215], [1.69, 1.515, -0.026], [1.613, 1.906, -1.111], [0.635, 0.466, 0.466], [-0.28, 0.213, -0.624], [-1.382, 1.407, -0.568], [-2.109, 1.135, 0.648], [-0.845, -1.076, -0.351], [0.107, -2.047, -0.642], [-0.138, -3.299, -0.348], [0.913, -4.062, -0.65], [-0.276, -3.372, 1.03], [-1.085, -3.641, -1.03], [3.338, 2.293, 0.89], [2.124, 1.918, 2.043], [3.194, 0.678, 1.241], [0.154, 0.344, -1.613], [-0.98, 2.322, -0.775], [-2.14, 1.118, -1.339], [-2.987, 1.906, 0.663], [-1.519, 1.497, 1.328], [-1.803, -1.318, -0.958], [-0.948, -1.176, 0.763]],
 "relaxed_positions": [[2.646, 1.559, 1.103], [1.649, 1.395, -0.004], [1.715, 1.91, -1.089], [0.646, 0.573, 0.374], [-0.341, 0.279, -0.632], [-1.44, 1.322, -0.594], [-2.146, 1.262, 0.683], [-0.858, -1.101, -0.327], [0.2, -2.018, -0.651], [-0.048, -3.295, -0.346], [0.997, -4.02, -0.7], [-0.263, -3.482, 0.961], [-1.126, -3.773, -0.98], [3.38, 2.305, 0.819], [2.141, 1.853, 2.021], [3.136, 0.606, 1.286], [0.145, 0.291, -1.606], [-0.989, 2.294, -0.818], [-2.148, 1.097, -1.392], [-2.921, 1.91, 0.686], [-1.526, 1.545, 1.431], [-1.729, -1.315, -0.945], [-1.124, -1.193, 0.722]],
 "forces": [[-2.217, 7.455, -3.68], [-1.745, -5.114, 4.669], [0.759, 1.673, -1.547], [1.667, 2.168, -2.248], [-0.524, 4.299, 0.136], [-1.536, -6.137, -1.258], [-4.169, 3.341, -0.588], [-2.73, -2.389, 1.284], [3.322, 1.2, -1.35], [4.693, 2.406, 3.421], [0.077, 0.057, 0.172], [-0.82, -1.007, -1.186], [-5.812, -3.566, -2.112], [0.163, -0.29, 0.567], [-0.179, -0.769, 0.614], [2.189, -4.766, 0.689], [0.537, -0.561, 0.143], [1.178, 2.452, -0.161], [0.867, 0.593, -0.088], [2.833, -2.69, 0.122], [1.107, 0.526, 2.287], [1.293, 0.699, 1.216], [-0.95, 0.419, -1.101]],
 "work": [[0.49], [0.394], [0.025], [0.229], [0.157], [0.322], [0.279], [0.063], [0.178], [0.219], [0.0], [0.091], [0.302], [-0.018], [0.017], [0.124], [0.013], [-0.036], [-0.007], [0.09], [0.127], [0.057], [0.103]]}

Sum of the work: 3.216 eV. Energy above the relaxed shape: 3.376 eV

C/C=C/Cc1ccc(C(F)(F)F)cc1

{"atoms": ["C", "C", "C", "C", "C", "C", "C", "C", "C", "F", "F", "F", "C", "C", "H", "H", "H", "H", "H", "H", "H", "H", "H", "H", "H"],
 "positions": [[3.027, -1.525, 2.756], [2.555, -1.488, 1.299], [1.244, -1.567, 1.029], [0.744, -1.539, -0.527], [-0.327, -0.392, -0.596], [-1.372, -0.787, -1.117], [-2.328, 0.351, -1.392], [-2.094, 1.697, -1.069], [-3.059, 2.84, -1.473], [-4.193, 2.476, -1.697], [-3.06, 3.597, -0.324], [-2.511, 3.459, -2.329], [-0.616, 1.812, -0.594], [0.271, 0.848, -0.483], [2.318, -1.687, 3.406], [3.609, -0.696, 3.047], [3.732, -2.291, 2.857], [3.465, -1.415, 0.616], [0.595, -1.765, 1.625], [0.466, -2.552, -0.632], [1.712, -1.434, -1.117], [-1.755, -1.749, -1.307], [-3.368, 0.068, -1.654], [-0.54, 2.857, -0.449], [1.062, 1.115, -0.084]],
 "relaxed_positions": [[3.057, -1.555, 2.781], [2.574, -1.518, 1.366], [1.296, -1.619, 1.002], [0.815, -1.583, -0.418], [-0.164, -0.463, -0.668], [-1.447, -0.721, -1.139], [-2.349, 0.315, -1.37], [-1.962, 1.624, -1.128], [-2.895, 2.766, -1.391], [-4.133, 2.355, -1.682], [-2.987, 3.585, -0.334], [-2.478, 3.518, -2.42], [-0.681, 1.901, -0.653], [0.206, 0.862, -0.423], [2.225, -1.654, 3.476], [3.607, -0.647, 3.031], [3.736, -2.392, 2.938], [3.327, -1.41, 0.591], [0.532, -1.722, 1.768], [0.333, -2.53, -0.673], [1.674, -1.473, -1.084], [-1.75, -1.742, -1.329], [-3.343, 0.103, -1.734], [-0.387, 2.924, -0.461], [1.196, 1.074, -0.042]],
 "forces": [[2.531, 0.405, -4.133], [0.97, 0.259, 1.576], [8.395, 2.022, -10.444], [2.541, 1.073, 3.773], [11.242, -3.734, 1.087], [-9.954, 3.025, -3.228], [-1.663, -0.334, 0.765], [3.136, -4.884, -0.415], [5.326, -4.313, 9.435], [-6.231, -1.618, -1.822], [-0.704, 1.06, 0.208], [2.801, 5.395, -7.115], [-5.906, 4.201, -1.89], [-8.222, -1.049, -2.133], [-3.942, -0.679, 3.287], [0.345, 1.525, 0.122], [1.007, -1.585, 0.102], [-1.923, 0.094, 0.251], [-7.464, -1.924, 7.409], [-1.246, -0.86, -0.77], [-1.489, 0.465, 0.403], [0.193, -0.995, -0.103], [0.742, 0.146, -0.303], [1.577, 0.959, 0.559], [7.937, 1.345, 3.377]],
 "work": [[-0.02], [0.058], [0.307], [0.272], [1.01], [0.509], [0.032], [0.397], [0.983], [-0.103], [-0.033], [0.529], [0.435], [0.196], [0.287], [0.036], [0.086], [0.13], [0.723], [0.089], [0.026], [-0.002], [0.024], [0.149], [0.575]]}

Sum of the work: 6.696 eV. Energy above the relaxed shape: 6.477 eV

COC(=O)C1=CCC[C@H]1CO

{"atoms": ["C", "O", "C", "O", "C", "C", "C", "C", "C", "C", "O", "H", "H", "H", "H", "H", "H", "H", "H", "H", "H", "H", "H"],
 "positions": [[-3.289, 1.773, 0.267], [-1.845, 1.61, 0.141], [-1.372, 0.374, -0.064], [-2.103, -0.592, -0.157], [0.096, 0.328, -0.156], [0.884, 1.41, -0.082], [2.327, 1.056, -0.276], [2.326, -0.468, -0.087], [0.894, -0.936, -0.411], [0.518, -2.167, 0.412], [-0.56, -2.906, -0.11], [-3.489, 2.738, 0.417], [-3.617, 1.089, 1.09], [-3.742, 1.335, -0.659], [0.52, 2.417, 0.057], [2.988, 1.575, 0.416], [2.639, 1.337, -1.286], [3.073, -0.979, -0.69], [2.531, -0.696, 0.962], [0.805, -1.214, -1.466], [1.373, -2.844, 0.422], [0.331, -1.861, 1.449], [-1.304, -2.296, -0.178]],
 "relaxed_positions": [[-3.271, 1.69, 0.254], [-1.845, 1.61, 0.141], [-1.372, 0.374, -0.064], [-2.103, -0.592, -0.157], [0.096, 0.328, -0.156], [0.884, 1.41, -0.082], [2.327, 1.056, -0.276], [2.326, -0.468, -0.087], [0.894, -0.936, -0.411], [0.518, -2.167, 0.412], [-0.56, -2.906, -0.11], [-3.489, 2.738, 0.417], [-3.617, 1.089, 1.09], [-3.742, 1.335, -0.659], [0.52, 2.417, 0.057], [2.988, 1.575, 0.416], [2.639, 1.337, -1.286], [3.073, -0.979, -0.69], [2.531, -0.696, 0.962], [0.805, -1.214, -1.466], [1.373, -2.844, 0.422], [0.331, -1.861, 1.449], [-1.304, -2.296, -0.178]],
 "forces": [[0.923, -6.146, -0.938], [-0.157, 0.716, 0.115], [-0.484, 0.144, 0.058], [-0.014, -0.025, -0.002], [0.036, 0.066, 0.004], [-0.014, -0.007, 0.005], [0.007, 0.002, -0.027], [-0.005, 0.0, -0.021], [0.001, -0.017, 0.015], [-0.027, -0.009, -0.015], [0.041, -0.021, 0.004], [-0.576, 3.618, 0.55], [0.097, 0.915, -0.517], [0.186, 0.745, 0.732], [0.001, -0.005, -0.002], [0.005, 0.003, 0.008], [0.001, -0.001, 0.012], [-0.004, 0.0, 0.006], [0.002, -0.001, 0.011], [-0.005, 0.0, -0.005], [0.004, -0.008, 0.0], [0.006, 0.005, 0.006], [-0.025, 0.026, -0.001]],
 "work": [[0.269], [0.0], [0.0], [0.0], [0.0], [0.0], [0.0], [0.0], [0.0], [0.0], [0.0], [0.0], [0.0], [0.0], [0.0], [0.0], [0.0], [0.0], [0.0], [0.0], [0.0], [0.0], [0.0]]}

Sum of the work: 0.269 eV. Energy above the relaxed shape: 0.257 eV

C=C[C@H]1CCCO1

{"atoms": ["C", "C", "C", "C", "C", "C", "O", "H", "H", "H", "H", "H", "H", "H", "H", "H", "H"],
 "positions": [[-0.086, 2.033, -1.231], [0.229, 0.709, -1.505], [-0.341, -0.455, -0.797], [0.695, -1.253, -0.061], [0.545, -0.498, 1.343], [-0.895, -0.3, 1.45], [-1.323, -0.052, 0.143], [-0.748, 2.234, -0.436], [0.399, 2.768, -1.811], [0.902, 0.493, -2.265], [-0.921, -1.113, -1.605], [1.634, -1.13, -0.471], [0.363, -2.293, 0.148], [1.057, 0.417, 1.328], [0.942, -1.052, 2.175], [-1.176, 0.505, 2.088], [-1.398, -1.168, 1.893]],
 "relaxed_positions": [[-0.085, 1.992, -1.271], [0.212, 0.724, -1.54], [-0.374, -0.461, -0.828], [0.682, -1.213, -0.011], [0.594, -0.495, 1.331], [-0.906, -0.278, 1.442], [-1.371, -0.063, 0.109], [-0.816, 2.236, -0.512], [0.382, 2.802, -1.812], [0.933, 0.487, -2.316], [-0.846, -1.119, -1.562], [1.669, -1.172, -0.467], [0.393, -2.258, 0.099], [1.111, 0.462, 1.28], [0.999, -1.072, 2.159], [-1.177, 0.59, 2.042], [-1.402, -1.16, 1.858]],
 "forces": [[1.097, -3.838, -0.746], [-1.533, 3.247, 1.51], [-2.077, -1.431, -2.011], [-2.367, 0.212, 3.176], [1.476, -1.832, -0.606], [-0.947, -0.662, 0.382], [-0.826, 0.248, -0.649], [-0.653, 0.471, 0.565], [0.212, 0.894, -0.312], [1.162, -0.356, -1.381], [1.202, 1.164, 1.492], [1.946, -0.255, -0.753], [0.503, 0.526, -0.62], [0.712, 1.373, -0.272], [0.249, -0.445, 0.244], [-0.136, 0.938, 0.315], [-0.019, -0.256, -0.338]],
 "work": [[0.094], [0.011], [0.07], [0.099], [0.037], [-0.004], [0.029], [0.001], [0.014], [0.054], [0.074], [0.038], [0.032], [0.057], [0.01], [0.033], [0.005]]}

Sum of the work: 0.653 eV. Energy above the relaxed shape: 0.663 eV

CC(=O)C[C@H]1C[C@@H]1/C=C\CC#N

{"atoms": ["C", "C", "O", "C", "C", "C", "C", "C", "C", "C", "C", "N", "H", "H", "H", "H", "H", "H", "H", "H", "H", "H", "H", "H", "H"],
 "positions": [[2.289, 1.863, 1.266], [1.807, 0.851, 0.288], [1.796, 1.153, -0.872], [1.379, -0.568, 0.877], [0.394, -1.33, -0.027], [-0.187, -2.521, 0.54], [-1.0, -1.239, 0.35], [-1.976, -1.092, -0.839], [-2.219, -0.181, -1.675], [-1.363, 1.132, -1.59], [-1.311, 1.706, -0.216], [-1.175, 2.13, 0.861], [2.758, 2.668, 0.735], [2.923, 1.437, 2.034], [1.44, 2.269, 1.832], [0.916, -0.312, 1.853], [2.257, -1.047, 1.063], [0.761, -1.225, -1.02], [-0.095, -2.768, 1.508], [-0.386, -3.317, -0.214], [-1.382, -0.675, 1.149], [-2.629, -1.979, -1.077], [-2.914, -0.112, -2.442], [-0.312, 1.034, -1.999], [-1.813, 1.926, -2.191]],
 "relaxed_positions": [[2.288, 1.882, 1.284], [1.799, 0.858, 0.301], [1.758, 1.075, -0.891], [1.368, -0.477, 0.879], [0.445, -1.249, -0.02], [-0.253, -2.474, 0.495], [-1.041, -1.22, 0.243], [-2.009, -1.155, -0.881], [-2.167, -0.099, -1.682], [-1.36, 1.176, -1.591], [-1.275, 1.712, -0.232], [-1.183, 2.118, 0.848], [2.802, 2.686, 0.766], [2.941, 1.427, 2.028], [1.417, 2.284, 1.805], [0.911, -0.312, 1.858], [2.291, -1.037, 1.064], [0.738, -1.269, -1.061], [-0.08, -2.762, 1.522], [-0.391, -3.296, -0.193], [-1.329, -0.666, 1.129], [-2.642, -2.019, -1.048], [-2.904, -0.139, -2.472], [-0.332, 1.015, -1.927], [-1.797, 1.946, -2.224]],
 "forces": [[-0.515, 0.091, 1.042], [-0.161, -1.046, 1.244], [-0.379, -0.523, -1.292], [-2.73, 3.282, -0.805], [3.718, 2.671, 2.018], [-2.379, -0.739, -4.16], [-2.186, -0.201, -3.417], [-0.739, -6.403, 2.732], [2.622, 6.076, -1.007], [0.047, 0.401, -0.139], [0.611, -0.24, 0.009], [-0.259, -0.292, -0.748], [0.332, 0.28, -0.115], [0.379, -0.149, -0.011], [-0.047, -0.106, -0.298], [0.186, -0.36, -0.41], [2.531, -1.677, 0.451], [-0.45, -0.456, -0.91], [0.869, -1.009, 3.057], [-0.02, 0.461, 1.052], [0.317, 0.5, 1.301], [0.687, 0.421, 0.833], [-1.258, -0.681, -1.091], [-1.062, -0.147, 0.76], [-0.11, -0.153, -0.095]],
 "work": [[0.011], [0.005], [0.04], [0.164], [0.21], [0.155], [0.226], [0.157], [0.321], [0.009], [0.01], [0.008], [0.008], [0.004], [0.004], [-0.001], [0.035], [0.034], [0.025], [0.016], [-0.002], [-0.001], [0.019], [0.039], [-0.001]]}

Sum of the work: 1.492 eV. Energy above the relaxed shape: 1.509 eV